## Conformers, calculated (gas phase, atoms numbered as in the SMILES, hydrogens last, ±0.1 kcal/mol)

### C=CC[C@@H]1CC[C@@H](P(C)C)[C@@H]1Oc1cnnc(OC(F)(F)F)n1

conformer: shape | energy above the lowest (kcal/mol)
1: C1-C2-C3-C4 -116°; C2-C3-C4-C5 177°; C6-C7-P8-C9 -66°; C7-C11-O12-C13 87°; C11-O12-C13-C14 178° | 0.00
2: C1-C2-C3-C4 119°; C2-C3-C4-C5 -66°; C6-C7-P8-C9 -167°; C7-C11-O12-C13 81°; C11-O12-C13-C14 -178° | 0.83
3: C1-C2-C3-C4 119°; C2-C3-C4-C5 -68°; C6-C7-P8-C9 79°; C7-C11-O12-C13 107°; C11-O12-C13-C14 -177° | 2.78
4: C1-C2-C3-C4 119°; C2-C3-C4-C5 -67°; C6-C7-P8-C9 -48°; C7-C11-O12-C13 80°; C11-O12-C13-C14 -179° | 3.69

### C=CC[C@@H]1CC[C@@H](P(C)C)[C@H]1Oc1cnnc(OC(F)(F)F)n1

1: C1-C2-C3-C4 117°; C2-C3-C4-C5 -63°; C6-C7-P8-C9 -179°; C7-C11-O12-C13 -169°; C11-O12-C13-C14 -180° | 0.00
2: C1-C2-C3-C4 -119°; C2-C3-C4-C5 -63°; C6-C7-P8-C9 56°; C7-C11-O12-C13 -166°; C11-O12-C13-C14 179° | 2.18
3: C1-C2-C3-C4 -3°; C2-C3-C4-C5 -69°; C6-C7-P8-C9 -166°; C7-C11-O12-C13 -128°; C11-O12-C13-C14 179° | 3.04
4: C1-C2-C3-C4 118°; C2-C3-C4-C5 179°; C6-C7-P8-C9 66°; C7-C11-O12-C13 -159°; C11-O12-C13-C14 178° | 3.74